Calculated isomers (isolated molecules, 298.15 K):

C9H18O (±0.8 kJ/mol):

isomer: enthalpy above the lowest of these (kJ/mol)
CO[C@@H]1CC[C@H](C(C)C)C1: 1.4
CO[C@@H]1CC[C@@H](C(C)C)C1: 0.0

C13H24O2 (±3 kJ/mol):

CCC[C@@H](C)[C@@H]1C[C@@H](C(C)=O)CCCO1: 112.7
CCO[C@@H]1C[C@@H]2CC[C@H](C)[C@]2(CCO)C1: 120.1
CC[C@@H]1CC[C@@H](OC(C)=O)[C@H](C(C)C)C1: 0.0
C[C@@H](CC1CCC1)OC(=O)CC(C)(C)C: 94.6
C1CCCC(O[C@@H]2CCCCCO2)CC1: 132.5
CCO[C@@H]1CCOC[C@@H]2CCCC[C@H]2C1: 146.7

C10H17NO (±0.9 kJ/mol):

C=C(C)[C@H]1CC[C@@H](C(N)=O)CC1: 19.4
C=C(C)[C@H]1CC[C@H](C(N)=O)CC1: 0.0

C8H6N2O2S (±2 kJ/mol):

O=[N+]([O-])c1ccc(-c2cccs2)[nH]1: 186.7
NC(=O)c1cc(-c2cccs2)no1: 0.0
O=[N+]([O-])c1ccc2c(S)c[nH]c2c1: 142.6

C6H14FN (±1.5 kJ/mol):

CC(C)(C)CNCF: 0.0
CN(C)CCCCF: 65.9
CN(C)CC(C)(C)F: 32.0
C[C@@H](CCF)N(C)C: 65.0
CC[C@@H](CN)CCF: 24.6
NCCCCCCF: 27.1

C12H21NS (±1 kJ/mol):

C1CC[C@@]23CCSC[C@H]2NCC[C@@H]3C1: 48.4
C1CC[C@@]23CCSC[C@@H]2NCC[C@@H]3C1: 3.2
C1CC[C@@]23CCSC[C@@H]2NCC[C@H]3C1: 13.3
C1CC[C@@]23CCSC[C@H]2NCC[C@H]3C1: 0.0

C10H18O (±0.9 kJ/mol):

C1CC[C@H]2CCOCC[C@H]2C1: 10.7
C1CC[C@@H]2CCOCC[C@H]2C1: 0.0

C4H4OS (±0.7 kJ/mol):

O=C=C/C=C/S: 6.6
O=C=C/C=C\S: 0.0